Isomers, calculated (isolated molecules, 298.15 K, ±1.1 kJ/mol)

C9H8F3NO2:

isomer: enthalpy above the lowest of these (kJ/mol)
FC(F)(F)O/C=N/COc1ccccc1: 0
FC(F)(F)O/C=N\COc1ccccc1: 9

C11H10OS:

C#CCCC(=O)/C=C/c1cccs1: 0
C#CCCC(=O)/C=C\c1cccs1: 24

C12H17N:

CC(C)(C)[N@]1C[C@H]1c1ccccc1: 0
CC(C)(C)[N@]1C[C@@H]1c1ccccc1: 24

C5H8N2O:

N#C[C@H]1CNCCO1: 0
N#CN1CCOCC1: 15

C9H10F3N3OS:

CC(C)c1nc(/C=C/OC(F)(F)F)nnc1S: 0
CC(C)c1nc(/C=C\OC(F)(F)F)nnc1S: 11

C15H19N7S:

CC(C)[C@H]1CNc2nn[nH]c2[C@@H]1CNc1ccc2snnc2c1: 0
CC(C)[C@H]1CNc2nn[nH]c2[C@H]1CNc1ccc2snnc2c1: 10